Geometry (computed, isolated molecules, Å, at the energy minimum)

**CC(=O)OCCCC[N+](=O)[O-], C6H11NO4**

22
CC(=O)OCCCC[N+](=O)[O-] C6H11NO4
C -0.8783 -1.2078 3.0936
C -0.1144 -0.5344 1.9933
O 0.0838 0.6526 1.9123
O 0.3254 -1.4346 1.0990
C 1.1210 -0.9424 0.0020
C 0.2838 -0.8154 -1.2546
C -0.7918 0.2653 -1.2083
C -0.2500 1.6800 -1.0667
N 0.6792 1.9593 -2.2005
O 1.8802 1.9223 -1.9721
O 0.1798 2.1590 -3.2975
H -1.2326 -0.4627 3.7962
H -0.2334 -1.9238 3.5983
H -1.7171 -1.7592 2.6743
H 1.5829 -0.0005 0.2865
H 1.8953 -1.6916 -0.1390
H 0.9662 -0.6259 -2.0866
H -0.1916 -1.7766 -1.4532
H -1.4630 0.0968 -0.3654
H -1.3941 0.2120 -2.1149
H -1.0478 2.4121 -1.1437
H 0.3164 1.8153 -0.1530

Rotational constants (GHz): 2.441, 0.550, 0.530

**CC(C)(C)CCCCCl, C8H17Cl**

26
CC(C)(C)CCCCCl C8H17Cl
C -0.0880 -1.3872 1.7501
C 0.7170 -0.1761 1.2831
C 2.0292 -0.6436 0.6567
C 1.0331 0.7037 2.4911
C -0.0930 0.6641 0.2860
C -0.5271 -0.0355 -0.9955
C -1.3223 0.8984 -1.8964
C -1.8217 0.2440 -3.1660
Cl -0.4713 -0.2413 -4.2392
H -1.0471 -1.0773 2.1700
H -0.2825 -2.0807 0.9323
H 0.4572 -1.9308 2.5229
H 2.6360 -1.1682 1.3962
H 2.6075 0.2053 0.2879
H 1.8587 -1.3254 -0.1761
H 1.6098 0.1495 3.2331
H 1.6163 1.5765 2.1928
H 0.1168 1.0558 2.9679
H -0.9837 1.0400 0.8016
H 0.5013 1.5446 0.0198
H -1.1441 -0.9063 -0.7599
H 0.3423 -0.4012 -1.5426
H -0.7212 1.7722 -2.1555
H -2.2006 1.2645 -1.3558
H -2.4405 0.9182 -3.7503
H -2.3820 -0.6632 -2.9539

Rotational constants (GHz): 2.790, 0.492, 0.469

**CC(C)CCCCC1CC1, C10H20**

30
CC(C)CCCCC1CC1 C10H20
C -3.2257 -1.0790 -0.9476
C -1.9914 -1.9459 -1.1667
C -2.3236 -3.4108 -0.9119
C -0.8231 -1.5096 -0.2854
C -0.3049 -0.1040 -0.5569
C 0.9327 0.2307 0.2635
C 1.4669 1.6314 -0.0045
C 2.7142 1.9352 0.7803
C 3.0666 3.3545 1.1127
C 2.5889 2.4221 2.1952
H -4.0639 -1.4404 -1.5436
H -3.5258 -1.1086 0.1024
H -3.0493 -0.0389 -1.2175
H -1.6795 -1.8424 -2.2115
H -1.4572 -4.0483 -1.0889
H -2.6387 -3.5551 0.1236
H -3.1333 -3.7517 -1.5572
H -1.1263 -1.5886 0.7646
H 0.0008 -2.2170 -0.4203
H -1.0832 0.6328 -0.3433
H -0.0690 -0.0058 -1.6215
H 0.7049 0.1316 1.3286
H 1.7176 -0.5007 0.0479
H 1.6640 1.7465 -1.0743
H 0.6994 2.3688 0.2507
H 3.5492 1.2745 0.5832
H 2.3847 4.1238 0.7807
H 4.1073 3.6399 1.1152
H 3.3078 2.0816 2.9243
H 1.5898 2.5735 2.5784

Rotational constants (GHz): 4.280, 0.366, 0.358

**CC(C)CCCCS, C7H16S**

24
CC(C)CCCCS C7H16S
C 2.3585 1.9024 -0.8434
C 1.3248 0.8123 -1.0977
C 0.4319 1.1962 -2.2717
C 0.5187 0.5491 0.1720
C -0.4572 -0.6167 0.0838
C -1.1287 -0.9015 1.4214
C -2.0959 -2.0694 1.3437
S -2.9427 -2.4289 2.9067
H 2.9711 2.0809 -1.7269
H 1.8646 2.8410 -0.5845
H 3.0205 1.6348 -0.0197
H 1.8554 -0.1105 -1.3561
H -0.1571 2.0821 -2.0245
H -0.2576 0.3978 -2.5412
H 1.0307 1.4297 -3.1520
H -0.0291 1.4602 0.4368
H 1.2145 0.3604 0.9951
H -1.2249 -0.4093 -0.6653
H 0.0756 -1.5109 -0.2550
H -1.6651 -0.0153 1.7663
H -0.3654 -1.1148 2.1746
H -2.9016 -1.8529 0.6414
H -1.5945 -2.9702 0.9923
H -1.8464 -2.7465 3.6039

Rotational constants (GHz): 5.704, 0.453, 0.433

**CCCCCCBr, C6H13Br**

20
CCCCCCBr C6H13Br
C 0.8340 -2.5051 1.8199
C 0.0419 -1.8252 0.7129
C 0.4014 -0.3545 0.5595
C -0.3739 0.3352 -0.5530
C 0.0367 1.7881 -0.7341
C -0.6992 2.5034 -1.8450
Br -2.5935 2.7338 -1.4335
H 0.5714 -3.5577 1.9126
H 0.6460 -2.0272 2.7817
H 1.9047 -2.4431 1.6238
H -1.0281 -1.9151 0.9146
H 0.2207 -2.3374 -0.2357
H 0.2149 0.1636 1.5051
H 1.4753 -0.2656 0.3673
H -1.4437 0.2832 -0.3401
H -0.2159 -0.2019 -1.4935
H -0.0978 2.3367 0.2003
H 1.1036 1.8330 -0.9770
H -0.6740 1.9476 -2.7780
H -0.3245 3.5082 -2.0079

Rotational constants (GHz): 4.994, 0.477, 0.451

**CCCCCCC(C)C, C9H20**

29
CCCCCCC(C)C C9H20
C 0.4172 -4.2602 0.5059
C 0.6960 -3.2442 -0.5920
C 0.1164 -1.8723 -0.2789
C 0.3878 -0.8506 -1.3753
C -0.2656 0.5063 -1.1318
C 0.2750 1.2300 0.0961
C -0.2068 2.6721 0.2418
C -1.7199 2.7516 0.4093
C 0.4903 3.3445 1.4178
H -0.6559 -4.3838 0.6549
H 0.8467 -3.9351 1.4540
H 0.8361 -5.2364 0.2659
H 1.7743 -3.1518 -0.7441
H 0.2816 -3.6014 -1.5381
H -0.9649 -1.9625 -0.1313
H 0.5282 -1.5214 0.6708
H 0.0304 -1.2548 -2.3261
H 1.4687 -0.7172 -1.4835
H -1.3453 0.3665 -1.0385
H -0.1095 1.1414 -2.0087
H 0.0052 0.6826 1.0046
H 1.3689 1.2285 0.0485
H 0.0662 3.2104 -0.6722
H -2.0399 3.7835 0.5550
H -2.0329 2.1779 1.2846
H -2.2480 2.3578 -0.4574
H 1.5740 3.3159 1.3035
H 0.2388 2.8358 2.3507
H 0.1868 4.3869 1.5145

Rotational constants (GHz): 3.308, 0.511, 0.495